Relaxed molecules, computed positions (Å). Atoms in no particular order

H1: at (-0.333, -0.841, -1.622)
C2: at (1.990, 2.511, -1.525)
H3: at (-1.784, -2.877, -0.274)
H4: at (0.086, 2.378, -0.661)
C5: at (0.021, -0.460, -0.673)
H6: at (2.146, 0.089, -0.527)
C7: at (-2.348, -2.204, 0.372)
H8: at (1.437, -0.192, 1.813)
O9: at (-1.505, -1.439, 2.474)
H10: at (2.940, 2.033, -1.727)
C11: at (1.031, 1.877, -0.850)
H12: at (-2.900, -1.520, -0.272)
H13: at (-3.040, -2.773, 0.984)
C14: at (0.699, 0.283, 1.171)
H15: at (0.325, 1.184, 1.656)
C16: at (-1.412, -1.427, 1.261)
H17: at (1.853, 3.519, -1.889)
C18: at (-0.362, -0.632, 0.606)
C19: at (1.153, 0.491, -0.319)

Bonds of each atom but hydrogen, with their lengths:
C2: H10 1.082, C11 1.333, H17 1.080
C5: H1 1.082, C18 1.346, C19 1.520
C7: H3 1.090, H12 1.090, H13 1.085, C16 1.507
O9: C16 1.217
C11: C2 1.333, H4 1.086, C19 1.489
C14: H8 1.087, H15 1.089, C18 1.511, C19 1.571
C16: C7 1.507, O9 1.217, C18 1.471
C18: C5 1.346, C14 1.511, C16 1.471
C19: C5 1.520, H6 1.091, C11 1.489, C14 1.571

Double bonds: C2=C11, C5=C18, O9=C16

SMILES: C=C[C@@H]1C=C(C(C)=O)C1

Atoms in the order of the SMILES: C2, C11, C19, C5, C18, C16, C7, O9, C14

---

H1: at (-3.420, -2.651, 1.526)
C2: at (0.196, 1.659, -0.634)
O3: at (-2.489, -1.356, 0.198)
H4: at (-3.190, -3.286, -0.111)
H5: at (1.387, -1.695, 0.871)
C6: at (1.073, -0.750, 0.451)
O7: at (3.765, 2.276, -0.373)
C8: at (-0.719, 0.653, -0.366)
H9: at (3.038, 0.113, 0.393)
O10: at (-0.880, -2.736, 0.931)
C11: at (2.484, 2.575, -0.664)
C12: at (1.989, 0.257, 0.184)
C13: at (1.547, 1.463, -0.359)
O14: at (2.156, 3.639, -1.123)
H15: at (4.280, 3.059, -0.605)
C16: at (-1.218, -1.669, 0.482)
C17: at (-3.431, -2.399, 0.470)
C18: at (-0.279, -0.554, 0.178)
H19: at (-0.118, 2.604, -1.055)
H20: at (-1.769, 0.795, -0.573)
H21: at (-4.397, -2.000, 0.180)

Bonds of each atom but hydrogen, with their lengths:
C2: C8 1.386, C13 1.393, H19 1.081
O3: C16 1.339, C17 1.432
C6: H5 1.081, C12 1.387, C18 1.393
O7: C11 1.347, H15 0.965
C8: C2 1.386, C18 1.395, H20 1.080
O10: C16 1.206
C11: O7 1.347, C13 1.486, O14 1.204
C12: C6 1.387, H9 1.079, C13 1.395
C13: C2 1.393, C11 1.486, C12 1.395
O14: C11 1.204
C16: O3 1.339, O10 1.206, C18 1.489
C17: H1 1.086, O3 1.432, H4 1.087, H21 1.085
C18: C6 1.393, C8 1.395, C16 1.489

Double bonds: O10=C16, C11=O14
Aromatic bonds: C2:C8, C2:C13, C6:C12, C6:C18, C8:C18, C12:C13

SMILES: COC(=O)c1ccc(C(=O)O)cc1

Atoms in the order of the SMILES: C17, O3, C16, O10, C18, C8, C2, C13, C11, O14, O7, C12, C6